**Computed conformers (gas phase, atoms numbered as in the SMILES, hydrogens last, ±0.1 kcal/mol)**

CC(=O)c1ccc2ccc(C(C)(C)C)cc2n1:

| conformer | shape | relative energy (kcal/mol) |
| --- | --- | --- |
| 1 | C1-C2-C4-C5 180°; C9-C10-C11-C12 180° | 0.00 |
| 2 | C1-C2-C4-C5 -180°; C9-C10-C11-C12 0° | 0.88 |
| 3 | C1-C2-C4-C5 0°; C9-C10-C11-C12 -180° | 6.25 |
| 4 | C1-C2-C4-C5 0°; C9-C10-C11-C12 0° | 7.18 |

N[C@H](Cc1ccc[nH]1)[C@H]1[C@H](CC(=O)c2nn[nH]n2)COC[C@H]1Cl:

| conformer | shape | relative energy (kcal/mol) |
| --- | --- | --- |
| 1 | H24-N1-C2-C3 57°; N1-C2-C3-C4 174°; C2-C3-C4-C5 120°; N1-C2-C9-C10 -43°; C9-C10-C11-C12 80°; C2 on C9 equatorial; C11 on C10 equatorial; Cl23 on C22 axial | 0.00 |
| 2 | H24-N1-C2-C3 -58°; N1-C2-C3-C4 57°; C2-C3-C4-C5 -127°; N1-C2-C9-C10 -43°; C9-C10-C11-C12 79°; C2 on C9 equatorial; C11 on C10 equatorial; Cl23 on C22 axial | 0.66 |
| 3 | H24-N1-C2-C3 -54°; N1-C2-C3-C4 176°; C2-C3-C4-C5 -40°; N1-C2-C9-C10 -40°; C9-C10-C11-C12 172°; C2 on C9 equatorial; C11 on C10 equatorial; Cl23 on C22 axial | 3.37 |
| 4 | H24-N1-C2-C3 -166°; N1-C2-C3-C4 -64°; C2-C3-C4-C5 -147°; N1-C2-C9-C10 -171°; C9-C10-C11-C12 85°; hydrogen bond N8-H···N1 2.13 Å | 4.45 |
| 5 | H24-N1-C2-C3 75°; N1-C2-C3-C4 -176°; C2-C3-C4-C5 130°; N1-C2-C9-C10 -54°; C9-C10-C11-C12 -48°; hydrogen bond N8-H···O13 2.19 Å | 4.56 |

N[C@H](Cc1ccc[nH]1)[C@H]1[C@H](CC(=O)c2nn[nH]n2)COC[C@@H]1Cl:

| conformer | shape | relative energy (kcal/mol) |
| --- | --- | --- |
| 1 | H24-N1-C2-C3 66°; N1-C2-C3-C4 172°; C2-C3-C4-C5 116°; N1-C2-C9-C10 -96°; C9-C10-C11-C12 100°; C2 on C9 equatorial; C11 on C10 equatorial; Cl23 on C22 equatorial; hydrogen bond N8-H···O13 2.21 Å | 0.00 |
| 2 | H24-N1-C2-C3 -61°; N1-C2-C3-C4 -67°; C2-C3-C4-C5 81°; N1-C2-C9-C10 177°; C9-C10-C11-C12 139°; C2 on C9 axial; C11 on C10 axial; Cl23 on C22 axial; hydrogen bond N8-H···O13 2.07 Å | 0.29 |
| 3 | H24-N1-C2-C3 -179°; N1-C2-C3-C4 57°; C2-C3-C4-C5 85°; N1-C2-C9-C10 79°; C9-C10-C11-C12 176°; C2 on C9 equatorial; C11 on C10 equatorial; Cl23 on C22 equatorial | 1.39 |
| 4 | H24-N1-C2-C3 -165°; N1-C2-C3-C4 -66°; C2-C3-C4-C5 -142°; N1-C2-C9-C10 -166°; C9-C10-C11-C12 80°; hydrogen bond N8-H···N1 2.18 Å | 3.53 |
| 5 | H24-N1-C2-C3 59°; N1-C2-C3-C4 -59°; C2-C3-C4-C5 71°; N1-C2-C9-C10 -152°; C9-C10-C11-C12 55°; hydrogen bond N8-H···O13 2.10 Å | 3.79 |

CC[C@H]1CCC=C[C@H]1C(=O)O:

| conformer | shape | relative energy (kcal/mol) |
| --- | --- | --- |
| 1 | C1-C2-C3-C4 58°; C7-C8-C9-O10 5°; C8-C9-O11-H25 -180° | 0.00 |
| 2 | C1-C2-C3-C4 174°; C7-C8-C9-O10 59°; C8-C9-O11-H25 -180° | 0.25 |
| 3 | C1-C2-C3-C4 68°; C7-C8-C9-O10 -121°; C8-C9-O11-H25 180° | 1.03 |
| 4 | C1-C2-C3-C4 58°; C7-C8-C9-O10 -174°; C8-C9-O11-H25 180° | 1.05 |
| 5 | C1-C2-C3-C4 -42°; C7-C8-C9-O10 46°; C8-C9-O11-H25 -179° | 2.52 |